**Computed conformers (isolated molecules, atoms numbered as in the SMILES, hydrogens last, ±0.1 kcal/mol)**

**O=S(=O)(N[C@@H]1C[C@H]2CNN[C@H]2N1)c1cccc(CO)c1**

conformer: shape | energy above the lowest (kcal/mol)
1: O1-S2-N4-C5 62°; S2-N4-C5-C6 -146°; O1-S2-C13-C14 159°; C16-C17-C18-O19 132°; C17-C18-O19-H37 -50° | 0.00
2: O1-S2-N4-C5 173°; S2-N4-C5-C6 -92°; O1-S2-C13-C14 146°; C16-C17-C18-O19 126°; C17-C18-O19-H37 -58° | 5.36
3: O1-S2-N4-C5 -51°; S2-N4-C5-C6 -100°; O1-S2-C13-C14 -161°; C16-C17-C18-O19 158°; C17-C18-O19-H37 -63° | 5.44
4: O1-S2-N4-C5 -51°; S2-N4-C5-C6 -96°; O1-S2-C13-C14 14°; C16-C17-C18-O19 149°; C17-C18-O19-H37 170° | 5.55
5: O1-S2-N4-C5 -25°; S2-N4-C5-C6 65°; O1-S2-C13-C14 -170°; C16-C17-C18-O19 -50°; C17-C18-O19-H37 -57° | 5.84

**O=[N+]([O-])C1(O)CCCCC1**

1: O1-N2-C4-O5 23°; N2-C4-O5-H11 -37°; N2 on C4 equatorial; O5 on C4 axial; hydrogen bond O5-H···O1 2.05 Å | 0.00
2: O1-N2-C4-O5 -139°; N2-C4-O5-H11 -51°; N2 on C4 axial; O5 on C4 equatorial | 1.40